Reaction thermochemistry, computed (isolated molecules, 298.15 K, from a machine-learned potential, ±3 kJ/mol)

reaction	reaction enthalpy (kJ/mol)	ΔG (kJ/mol)	log10 K
CP(C)(=O)CS(C)(=O)=O + ClCl (chlorine) -> CP(=O)(CCl)CS(C)(=O)=O + Cl (hydrogen chloride)	-102.7	-99.5	17.4
CP(C)(=O)Cc1ccc(Cl)cc1 + O[N+](=O)[O-] (nitric acid) -> CP(C)(=O)Cc1ccc(Cl)c([N+](=O)[O-])c1 + O (water)	-99.1	-92.5	16.2